# Vibrations, computed (gas phase, harmonic)

## C[S@@](=O)[C@H](O)[C@H](O)CC=O, C5H10O4S

Vibrational wavenumbers, cm⁻¹: 57, 70, 93, 110, 167, 210, 232, 241, 261, 301, 332, 385, 419, 468, 534, 549, 600, 668, 713, 744, 794, 900, 958, 969, 976, 1055, 1075, 1095, 1136, 1165, 1204, 1246, 1288, 1327, 1331, 1344, 1397, 1412, 1421, 1442, 1463, 1472, 1490, 1765, 2959, 2997, 3027, 3036, 3047, 3087, 3156, 3166, 3572, 3781
Zero-point energy: 411.0 kJ/mol
Entropy at 298.15 K (vibrations below 60 cm^-1 counted as 60): 443.3 J/(mol K)
Rotational constants (GHz): 2.433, 0.624, 0.539

## c1ccc2c(c1)CCC2, C9H10

Vibrational wavenumbers, cm⁻¹: 145, 182, 255, 376, 419, 506, 520, 592, 615, 715, 751, 764, 844, 875, 877, 906, 928, 954, 997, 1021, 1043, 1066, 1106, 1154, 1171, 1183, 1203, 1232, 1253, 1297, 1304, 1338, 1347, 1358, 1486, 1487, 1496, 1509, 1518, 1632, 1657, 3028, 3031, 3055, 3094, 3095, 3115, 3174, 3178, 3190, 3203
Zero-point energy: 432.1 kJ/mol
Entropy at 298.15 K (vibrations below 60 cm^-1 counted as 60): 342.9 J/(mol K)
Rotational constants (GHz): 3.563, 1.509, 1.090

## C#C[C@@H]1CC[C@@H](C#C)C1=O, C9H8O

Vibrational wavenumbers, cm⁻¹: 32, 104, 142, 144, 198, 269, 372, 414, 421, 449, 523, 528, 556, 652, 653, 657, 657, 722, 756, 888, 914, 923, 992, 1034, 1065, 1116, 1143, 1173, 1181, 1268, 1290, 1304, 1305, 1356, 1367, 1501, 1511, 1822, 2182, 2183, 3019, 3020, 3058, 3064, 3128, 3133, 3465, 3465
Zero-point energy: 365.6 kJ/mol
Entropy at 298.15 K (vibrations below 60 cm^-1 counted as 60): 394.3 J/(mol K)
Rotational constants (GHz): 2.935, 0.905, 0.723

## C#C[C@@H]1CC[C@H](C#C)C1=O, C9H8O

Vibrational wavenumbers, cm⁻¹: 33, 115, 128, 144, 198, 274, 364, 382, 454, 481, 487, 585, 616, 650, 652, 656, 657, 666, 826, 842, 911, 942, 979, 1024, 1059, 1104, 1140, 1168, 1193, 1248, 1288, 1295, 1325, 1348, 1363, 1496, 1507, 1821, 2174, 2182, 3015, 3054, 3072, 3093, 3130, 3136, 3463, 3465
Zero-point energy: 366.1 kJ/mol
Entropy at 298.15 K (vibrations below 60 cm^-1 counted as 60): 399.3 J/(mol K)
Rotational constants (GHz): 1.982, 1.046, 0.964

## C#C[C@@](C)(CC(=O)Oc1nonc1N)c1cncnc1SC, C13H13N5O3S

Vibrational wavenumbers, cm⁻¹: 16, 28, 34, 47, 63, 89, 109, 115, 132, 143, 183, 186, 192, 209, 234, 238, 252, 275, 295, 311, 324, 351, 384, 398, 411, 459, 479, 493, 498, 541, 570, 595, 597, 625, 657, 665, 679, 688, 725, 742, 748, 771, 779, 796, 814, 865, 892, 928, 949, 952, 967, 983, 991, 998, 1011, 1052, 1063, 1110, 1141, 1153, 1172, 1176, 1208, 1210, 1259, 1294, 1302, 1323, 1349, 1360, 1418, 1432, 1444, 1462, 1478, 1479, 1485, 1500, 1502, 1567, 1582, 1606, 1625, 1678, 1818, 2169, 3052, 3065, 3086, 3134, 3150, 3152, 3163, 3178, 3191, 3205, 3456, 3536, 3643
Zero-point energy: 675.3 kJ/mol
Entropy at 298.15 K (vibrations below 60 cm^-1 counted as 60): 625.6 J/(mol K)
Rotational constants (GHz): 0.359, 0.237, 0.199

## CC[C@@H](O)/C=C/C(=O)[SiH3], C6H12O2Si

Vibrational wavenumbers, cm⁻¹: 36, 50, 70, 79, 118, 148, 211, 237, 265, 329, 345, 353, 384, 468, 493, 536, 649, 676, 706, 785, 871, 908, 919, 957, 961, 992, 1003, 1065, 1087, 1120, 1157, 1212, 1242, 1263, 1309, 1330, 1345, 1382, 1416, 1426, 1485, 1505, 1517, 1659, 1688, 2250, 2254, 2298, 3006, 3041, 3044, 3086, 3117, 3136, 3140, 3153, 3837
Zero-point energy: 437.4 kJ/mol
Entropy at 298.15 K (vibrations below 60 cm^-1 counted as 60): 455.3 J/(mol K)
Rotational constants (GHz): 2.747, 0.523, 0.499